Isomers of C14H17NO (computed, gas phase, 298.15 K, machine-learned potential, ±0.7 kcal/mol)

isomer: enthalpy above the lowest of these (kcal/mol)
- CC(=O)N/C=C\[C@H]1C[C@@H]1c1ccc(C)cc1: 13.5
- CO[C@@H]1CC[C@H](c2ccc(C#N)cc2)CC1: 8.0
- C=C[C@@H](C[C@@H](C=C)[C@@H]1CO1)c1ccncc1: 60.2
- N#Cc1ccc([C@@H]2CC[C@@H](CO)CC2)cc1: 0.0
- CC(=O)C/C=C/[C@H]1C[C@H]1c1ccc(N)cc1: 27.1
- COc1ccc([C@@H]2CC[C@H](C#N)CC2)cc1: 6.8